Enthalpies of isomers (computed, gas phase, 298.15 K, ±0.2 kcal/mol)

C10H15NO2:

{"isomer": "C=CC/C=C\\N[C@H](C=C)CC(=O)O", "relative_enthalpy_kcal_per_mol": 0.0}
{"isomer": "C=CC/C=C/N[C@H](C=C)CC(=O)O", "relative_enthalpy_kcal_per_mol": 0.7}

C9H19N3:

{"isomer": "C1CNC[C@H]2CCNCN[C@@H]2C1", "relative_enthalpy_kcal_per_mol": 0.0}
{"isomer": "C1CNC[C@H]2CCNCN[C@H]2C1", "relative_enthalpy_kcal_per_mol": 1.1}